## Calculated bond dissociation enthalpy by substituent (isolated molecules, 298.15 K, from a machine-learned potential, ±2 kJ/mol)

| substituent | molecule | product | bond dissociation enthalpy (kJ/mol) |
| --- | --- | --- | --- |
| methylsulfinyl | CS(=O)CSC(=O)CC1CCC1 | CS(=O)CS[C]=O + [CH2]C1CCC1 | 348.1 |
| H | CSC(=O)CC1CCC1 | CS[C]=O + [CH2]C1CCC1 | 344.8 |
| cyanomethyl | N#CCCSC(=O)CC1CCC1 | N#CCCS[C]=O + [CH2]C1CCC1 | 355.1 |
| dimethylphosphino | CP(C)CSC(=O)CC1CCC1 | CP(C)CS[C]=O + [CH2]C1CCC1 | 347.9 |
| 2-hydroxyethyl | O=C(CC1CCC1)SCCCO | O=[C]SCCCO + [CH2]C1CCC1 | 356.3 |

| substituent | molecule | product | bond dissociation enthalpy (kJ/mol) |
| --- | --- | --- | --- |
| methoxycarbonyl | COC(=O)CC(N)CO | COC(=O)CC([NH])CO + [H] | 424.3 |
| hydroxy | NC(CO)CO | [NH]C(CO)CO + [H] | 423.8 |
| chloro | NC(CO)CCl | [NH]C(CO)CCl + [H] | 426.2 |
| bromo | NC(CO)CBr | [NH]C(CO)CBr + [H] | 426.4 |
| carboxy | NC(CO)CC(=O)O | [NH]C(CO)CC(=O)O + [H] | 424.8 |

| substituent | molecule | product | bond dissociation enthalpy (kJ/mol) |
| --- | --- | --- | --- |
| vinyl | C=CC(O)C(=O)OCCO | C=CC(O)C(=O)O[CH]CO + [H] | 416.8 |
| benzyl | O=C(OCCO)C(O)Cc1ccccc1 | O=C(O[CH]CO)C(O)Cc1ccccc1 + [H] | 415.5 |
| H | O=C(CO)OCCO | O=C(CO)O[CH]CO + [H] | 416.9 |
| aminomethyl | NCC(O)C(=O)OCCO | NCC(O)C(=O)O[CH]CO + [H] | 435.4 |
| isopropyl | CC(C)C(O)C(=O)OCCO | CC(C)C(O)C(=O)O[CH]CO + [H] | 419.6 |